Calculated positions (Å) and forces (kcal/mol/Å, ±0.2), one bond to hydrogen stretched or pressed. Atoms in the order of the SMILES, hydrogens last

molecule	bond	relaxed length (Å)	length (Å)	force on H, away from its neighbour (kcal/mol/Å)	energy above the relaxed shape (kcal/mol)
C=CCC/N=C(/C)OC	C3–H13	1.091	1.419	-101.8	22.6
CC(=O)C/C=C/C=C/C=C/c1ccncc1	C16–H31	1.081	1.296	-96.7	12.8

C=CCC/N=C(/C)OC:

22
positions, forces
C 1.497 1.850 0.477 0.3 0.0 -0.8
C 1.831 0.562 0.559 -4.4 6.3 7.0
C 1.502 -0.324 1.717 -28.7 42.5 60.1
C 0.471 -1.402 1.363 -2.6 5.6 6.4
N -0.821 -0.784 1.122 -0.9 -0.7 -0.7
C -1.144 -0.498 -0.068 0.3 -0.7 0.4
C -2.436 0.194 -0.364 -0.1 0.8 -0.5
O -0.358 -0.866 -1.124 0.3 0.1 -0.2
C -0.499 -0.155 -2.344 -0.4 0.4 -0.4
H 1.754 2.446 -0.387 0.2 -0.1 -0.5
H 0.964 2.341 1.282 0.5 -0.9 -0.1
H 2.355 0.098 -0.271 -0.1 -1.4 0.8
H 0.998 0.454 2.791 36.2 -55.8 -77.0
H 2.410 -0.826 2.064 -2.4 3.8 5.2
H 0.828 -1.988 0.513 1.4 1.1 -0.4
H 0.360 -2.071 2.215 0.1 0.0 0.0
H -2.270 1.163 -0.837 -0.1 -0.5 0.3
H -3.053 -0.403 -1.036 0.0 0.0 0.0
H -2.960 0.342 0.573 0.0 0.0 0.1
H -0.256 0.900 -2.208 -0.2 -0.3 0.1
H -1.502 -0.250 -2.758 0.3 0.0 0.2
H 0.212 -0.600 -3.032 0.2 -0.1 -0.1

CC(=O)C/C=C/C=C/C=C/c1ccncc1:

31
positions, forces
C -1.295 -0.552 -5.505 0.4 0.0 -0.4
C -1.328 0.946 -5.364 0.6 0.2 0.0
O -2.230 1.622 -5.802 -0.3 -0.1 -0.1
C -0.174 1.579 -4.598 -0.4 0.0 0.0
C -0.480 1.539 -3.132 -0.7 0.4 0.0
C 0.222 0.835 -2.232 0.6 -0.4 0.4
C -0.102 0.781 -0.824 -0.5 0.4 0.4
C 0.615 0.083 0.080 0.2 -0.4 0.1
C 0.287 0.018 1.482 0.3 0.0 -0.9
C 1.011 -0.684 2.375 0.5 -0.1 -0.4
C 0.736 -0.806 3.804 -3.1 3.1 -4.2
C 1.576 -1.584 4.603 -1.0 0.3 2.1
C 1.314 -1.706 5.961 0.7 -0.7 -0.1
N 0.287 -1.119 6.576 0.7 -0.2 -1.3
C -0.517 -0.373 5.809 -5.1 4.1 -1.3
C -0.340 -0.187 4.447 -55.6 49.0 -42.6
H -0.476 -0.830 -6.171 -0.1 0.1 0.1
H -2.234 -0.911 -5.914 -0.3 -0.1 0.0
H -1.098 -1.016 -4.539 -0.1 -0.1 0.3
H 0.753 1.040 -4.797 0.1 0.0 0.0
H -0.080 2.608 -4.943 0.0 0.0 0.0
H -1.347 2.104 -2.806 0.2 -0.1 -0.1
H 1.091 0.272 -2.558 0.0 0.0 -0.2
H -0.975 1.336 -0.493 0.3 -0.2 -0.1
H 1.489 -0.469 -0.252 0.0 0.0 0.0
H -0.592 0.566 1.803 0.2 0.0 -0.2
H 1.885 -1.220 2.019 -0.1 -0.1 0.1
H 2.428 -2.091 4.169 0.0 0.1 -0.5
H 1.961 -2.309 6.586 0.0 0.2 -0.1
H -1.348 0.100 6.315 0.4 -0.2 0.0
H -1.178 0.557 3.795 62.2 -55.3 49.3